Computed deprotonation enthalpies of C=C(C)C1=CC1CO (gas phase, 298.15 K, ±0.5 kcal/mol)

| ion formed | atom | deprotonation enthalpy (kcal/mol) |
| --- | --- | --- |
| C=C(C)C1=CC1C[O-] | O | 376.0 |